Relaxed molecules: calculated positions (bohr); atoms in the order of the SMILES, hydrogens last

O=C1N[C@@H](O)[C@H]1c1ccc(C(F)(F)F)cc1:

Bonds of each atom but hydrogen, with their lengths:
O1: C2 2.271
C2: O1 2.271, N3 2.591, C6 2.906
N3: C2 2.591, C4 2.755, H17 1.903
C4: N3 2.755, O5 2.617, C6 2.966, H18 2.055
O5: C4 2.617, H19 1.818
C6: C2 2.906, C4 2.966, C7 2.832, H20 2.058
C7: C6 2.832, C8 2.633, C16 2.643
C8: C7 2.633, C9 2.631, H21 2.042
C9: C8 2.631, C10 2.622, H22 2.040
C10: C9 2.622, C11 2.833, C15 2.633
C11: C10 2.833, F12 2.523, F13 2.531, F14 2.536
F12: C11 2.523
F13: C11 2.531
F14: C11 2.536
C15: C10 2.633, C16 2.615, H23 2.042
C16: C7 2.643, C15 2.615, H24 2.044

Angles: O1–C2–N3 133°, O1–C2–C6 136°, N3–C2–C6 92°, C2–N3–C4 96°, N3–C4–O5 116°, N3–C4–C6 87°, O5–C4–C6 119°, C2–C6–C4 85°, C2–C6–C7 117°, C4–C6–C7 116°, C6–C7–C8 121°, C6–C7–C16 119°, C8–C7–C16 119°, C7–C8–C9 120°, C8–C9–C10 120°, C9–C10–C11 121°, C9–C10–C15 120°, C11–C10–C15 119°, C10–C11–F12 112°, C10–C11–F13 112°, C10–C11–F14 112°, F12–C11–F13 107°, F12–C11–F14 107°, F13–C11–F14 107°, C10–C15–C16 120°, C7–C16–C15 121°

C4 [C@@H]: H18, O5, C6 clockwise seen from N3

24
O=C1N[C@@H](O)[C@H]1c1ccc(C(F)(F)F)cc1
O 3.748 -0.707 -5.847
C 3.962 -1.423 -3.703
N 5.977 -1.524 -2.078
C 4.634 -2.810 -0.045
O 4.671 -1.621 2.286
C 2.195 -2.605 -1.721
C 0.110 -0.977 -0.710
C -0.531 1.302 -1.862
C -2.452 2.801 -0.870
C -3.724 2.028 1.288
C -5.841 3.583 2.349
F -5.790 5.964 1.516
F -5.764 3.665 4.877
F -8.104 2.626 1.723
C -3.101 -0.248 2.457
C -1.197 -1.737 1.458
H 7.838 -1.285 -2.398
H 5.279 -4.733 0.285
H 3.886 0.011 2.122
H 1.488 -4.443 -2.319
H 0.451 1.894 -3.552
H -2.943 4.565 -1.770
H -4.093 -0.834 4.143
H -0.696 -3.494 2.374

C=C(C)CC(=O)[C@@H](O)C(=O)O:

Bonds of each atom but hydrogen, with their lengths:
C1: C2 2.521, H12 2.041, H13 2.043
C2: C1 2.521, C3 2.832, C4 2.861
C3: C2 2.832, H14 2.061, H15 2.055, H16 2.064
C4: C2 2.861, C5 2.841, H17 2.057, H18 2.058
C5: C4 2.841, O6 2.291, C7 2.898
O6: C5 2.291
C7: C5 2.898, O8 2.648, C9 2.897, H19 2.064
O8: C7 2.648, H20 1.838
C9: C7 2.897, O10 2.269, O11 2.512
O10: C9 2.269
O11: C9 2.512, H21 1.837

Angles: C1–C2–C3 123°, C1–C2–C4 121°, C3–C2–C4 116°, C2–C4–C5 110°, C4–C5–O6 124°, C4–C5–C7 119°, O6–C5–C7 117°, C5–C7–O8 109°, C5–C7–C9 111°, O8–C7–C9 110°, C7–C9–O10 123°, C7–C9–O11 114°, O10–C9–O11 123°

C7 [C@@H]: H19, O8, C9 clockwise seen from C5

21
C=C(C)CC(=O)[C@@H](O)C(=O)O
C -1.228 4.297 0.006
C -1.403 2.329 1.572
C -0.715 2.459 4.316
C -2.295 -0.219 0.626
C -0.099 -2.015 0.470
O 0.262 -3.723 1.953
C 1.892 -1.611 -1.596
O 3.866 -3.345 -1.263
C 0.734 -1.887 -4.237
O -0.854 -0.478 -5.037
O 1.660 -3.816 -5.553
H -0.581 6.113 0.676
H -1.731 4.124 -1.967
H -2.356 2.044 5.492
H -0.001 4.321 4.814
H 0.723 1.057 4.791
H -3.115 -0.013 -1.249
H -3.666 -1.041 1.922
H 2.574 0.332 -1.451
H 3.384 -4.341 0.204
H 2.949 -4.586 -4.495